# Bonds broken and formed, computed (isolated molecules, 298.15 K, bond dissociation enthalpies in kJ/mol, machine-learned potential, ±2 kJ/mol)

COC(=O)c1nc(C=O)c[nH]1 + OO (hydrogen peroxide) → O=CO (formic acid) + COC(=O)c1nc(O)c[nH]1: ΔH -301.5 kJ/mol
  broken: C-C in COC(=O)c1nc(C=O)c[nH]1 437.8, O-O in OO (hydrogen peroxide) 209.5
  formed: C-O in O=CO (formic acid) 456.8, C-O in COC(=O)c1nc(O)c[nH]1 492.0

CSCc1ccc([N+](=O)[O-])cc1 + C (methane) → CSC (dimethyl sulfide) + Cc1ccc([N+](=O)[O-])cc1: ΔH 14.2 kJ/mol
  broken: S-C in CSCc1ccc([N+](=O)[O-])cc1 254.3, C-H in C (methane) 438.0
  formed: S-C in CSC (dimethyl sulfide) 304.5, C-H in Cc1ccc([N+](=O)[O-])cc1 373.6

NC(=O)c1ncc(S)cn1 + O (water) → NC(=O)c1ncc(O)cn1 + S (hydrogen sulfide): ΔH 18.9 kJ/mol
  broken: C-S in NC(=O)c1ncc(S)cn1 372.5, O-H in O (water) 496.4
  formed: C-O in NC(=O)c1ncc(O)cn1 469.5, S-H in S (hydrogen sulfide) 380.5